Calculated positions (Å) and forces (eV/Å, ±0.009), distorted molecules. Atoms in the order of the SMILES, hydrogens last

# NC(=O)c1cccc(C(N)=O)c1

Energy above the relaxed shape: 1.66 eV

| atom | x (Å) | y (Å) | z (Å) | Fx (eV/Å) | Fy (eV/Å) | Fz (eV/Å) |
| --- | --- | --- | --- | --- | --- | --- |
| N1 | 1.88 | -1.32 | 2.44 | -2.26 | -7.03 | -4.06 |
| C2 | 0.85 | -1.94 | 1.64 | 3.19 | -5.14 | 3.23 |
| O3 | 0.75 | -3.25 | 1.77 | -0.13 | 5.55 | -0.89 |
| C4 | 0.12 | -1.12 | 0.72 | -0.42 | -1.70 | 0.22 |
| C5 | -1.04 | -1.63 | 0.20 | -1.51 | -1.82 | -0.76 |
| C6 | -1.78 | -0.93 | -0.75 | -2.12 | -0.39 | 1.21 |
| C7 | -1.41 | 0.39 | -0.99 | -1.28 | 0.34 | -2.73 |
| C8 | -0.19 | 0.86 | -0.54 | -1.01 | 1.72 | -1.40 |
| C9 | 0.29 | 2.30 | -0.95 | -2.08 | -3.97 | -0.95 |
| N10 | -0.23 | 2.75 | -2.11 | -0.89 | 0.02 | -2.50 |
| O11 | 1.06 | 2.87 | -0.28 | 2.24 | 2.04 | 1.80 |
| C12 | 0.56 | 0.07 | 0.28 | 1.40 | 3.03 | 0.33 |
| H13 | 2.32 | -1.94 | 3.06 | 0.44 | -0.46 | 0.85 |
| H14 | 1.78 | -0.44 | 2.60 | -0.40 | 6.76 | 1.57 |
| H15 | -1.34 | -2.65 | 0.50 | 0.14 | 0.68 | -0.10 |
| H16 | -2.83 | -1.29 | -1.04 | 2.02 | 0.47 | 0.16 |
| H17 | -2.08 | 0.94 | -1.75 | 1.16 | -0.47 | 1.54 |
| H18 | -0.73 | 2.14 | -2.84 | 1.23 | 1.15 | 1.96 |
| H19 | 0.19 | 3.60 | -2.48 | -0.33 | -0.49 | 0.30 |
| H20 | 1.44 | 0.56 | 0.63 | 0.60 | -0.28 | 0.22 |

# NC[C@@H]1[C@@H]2CCC[C@H]12

Energy above the relaxed shape: 1.80 eV

| atom | x (Å) | y (Å) | z (Å) | Fx (eV/Å) | Fy (eV/Å) | Fz (eV/Å) |
| --- | --- | --- | --- | --- | --- | --- |
| N1 | -0.39 | -1.62 | 2.24 | 1.98 | 1.91 | 2.12 |
| C2 | -0.57 | -0.32 | 1.55 | -4.33 | -0.41 | -0.03 |
| C3 | 0.53 | 0.47 | 0.99 | -0.22 | -1.47 | 4.62 |
| C4 | 0.55 | 1.31 | -0.15 | -2.52 | 7.14 | -2.50 |
| C5 | -0.71 | 1.33 | -1.13 | 3.01 | 0.97 | 0.00 |
| C6 | -0.68 | -0.04 | -1.68 | -5.55 | -3.21 | -0.34 |
| C7 | 0.50 | -0.76 | -1.29 | 4.36 | -2.40 | 1.19 |
| C8 | 1.20 | 0.07 | -0.19 | 4.43 | -2.34 | -3.70 |
| H9 | 0.24 | -1.40 | 3.11 | -1.50 | -0.60 | -1.81 |
| H10 | 0.23 | -2.14 | 1.67 | 0.58 | -0.88 | -0.63 |
| H11 | -1.32 | -0.54 | 0.74 | 0.71 | 0.06 | 0.50 |
| H12 | -1.22 | 0.27 | 2.24 | 0.72 | -0.03 | -0.28 |
| H13 | 1.18 | 0.76 | 1.77 | 0.65 | 0.39 | 0.49 |
| H14 | 1.03 | 2.38 | -0.10 | -0.58 | -2.26 | 0.12 |
| H15 | -0.45 | 1.92 | -2.00 | 0.03 | 0.96 | 0.33 |
| H16 | -1.59 | 1.70 | -0.67 | -0.72 | -0.02 | 0.23 |
| H17 | -0.88 | -0.14 | -2.77 | 0.15 | 0.45 | 0.80 |
| H18 | -1.62 | -0.60 | -1.19 | 1.69 | 0.89 | -1.18 |
| H19 | 0.42 | -1.81 | -0.85 | -0.57 | 1.03 | -0.95 |
| H20 | 1.28 | -0.87 | -2.12 | -1.13 | 0.21 | 0.93 |
| H21 | 2.32 | 0.09 | -0.21 | -1.19 | -0.39 | 0.10 |

# CC(=O)[C@H](CN)C[N+](=O)[O-]

Energy above the relaxed shape: 1.51 eV

| atom | x (Å) | y (Å) | z (Å) | Fx (eV/Å) | Fy (eV/Å) | Fz (eV/Å) |
| --- | --- | --- | --- | --- | --- | --- |
| C1 | 1.12 | -2.07 | -1.07 | -1.53 | 1.72 | 1.43 |
| C2 | 0.83 | -0.55 | -1.16 | 0.29 | -1.32 | -0.47 |
| O3 | 0.89 | -0.03 | -2.26 | -0.20 | 0.26 | 1.16 |
| C4 | 0.51 | 0.18 | 0.20 | -1.96 | 2.30 | -8.24 |
| C5 | -0.48 | -0.50 | 0.93 | -1.35 | -1.31 | 4.21 |
| N6 | -1.73 | -0.72 | 0.26 | 0.53 | 4.00 | -2.21 |
| C7 | 0.07 | 1.62 | -0.34 | 1.76 | -0.35 | 1.14 |
| N8 | -0.26 | 2.37 | 0.95 | 2.98 | -0.41 | -4.08 |
| O9 | 0.67 | 2.84 | 1.53 | 1.20 | 0.58 | 1.70 |
| O10 | -1.40 | 2.50 | 1.15 | -4.32 | 0.50 | 1.80 |
| H11 | 0.20 | -2.58 | -0.84 | -0.61 | -0.16 | -0.34 |
| H12 | 1.71 | -2.29 | -0.23 | 1.15 | -0.09 | 1.14 |
| H13 | 1.56 | -2.43 | -1.93 | 0.77 | -0.63 | -1.92 |
| H14 | 1.40 | 0.32 | 0.58 | 4.20 | 0.42 | 2.73 |
| H15 | -0.06 | -1.46 | 1.26 | -0.23 | 0.01 | -0.14 |
| H16 | -0.57 | 0.08 | 1.89 | -0.34 | -0.50 | -0.39 |
| H17 | -2.29 | 0.18 | 0.26 | 1.12 | -1.38 | -0.23 |
| H18 | -2.28 | -1.30 | 0.77 | -1.94 | -2.53 | 1.96 |
| H19 | 0.96 | 2.17 | -0.85 | -1.85 | -1.04 | 0.89 |
| H20 | -0.86 | 1.61 | -0.92 | 0.33 | -0.06 | -0.15 |

# C#CC[C@H](c1ccccc1)c1ccc(C)cc1

Energy above the relaxed shape: 3.94 eV

| atom | x (Å) | y (Å) | z (Å) | Fx (eV/Å) | Fy (eV/Å) | Fz (eV/Å) |
| --- | --- | --- | --- | --- | --- | --- |
| C1 | -2.94 | -2.13 | -2.36 | 2.88 | 11.72 | 11.68 |
| C2 | -2.73 | -1.24 | -1.41 | -1.11 | -5.80 | -6.04 |
| C3 | -2.43 | -0.27 | -0.37 | 0.81 | 0.84 | -0.69 |
| C4 | -1.11 | -0.56 | 0.42 | 0.30 | -0.37 | -2.92 |
| C5 | -0.97 | 0.32 | 1.56 | 0.73 | 4.44 | 1.47 |
| C6 | -1.49 | 0.02 | 2.80 | 1.51 | 1.57 | 0.78 |
| C7 | -1.37 | 0.96 | 3.92 | -2.67 | -6.39 | -1.85 |
| C8 | -0.91 | 2.13 | 3.68 | 1.39 | 6.91 | 3.70 |
| C9 | -0.47 | 2.60 | 2.51 | 1.33 | -1.38 | -5.14 |
| C10 | -0.43 | 1.72 | 1.42 | -1.86 | -3.00 | 1.50 |
| C11 | 0.14 | -0.62 | -0.55 | -0.73 | -0.69 | 4.88 |
| C12 | 1.36 | -1.14 | 0.02 | -3.37 | 0.36 | -1.49 |
| C13 | 2.43 | -1.11 | -0.80 | 1.64 | -3.57 | 6.60 |
| C14 | 2.52 | -0.55 | -1.96 | 2.09 | 3.69 | -6.68 |
| C15 | 3.81 | -0.45 | -2.79 | 0.19 | -6.10 | 3.52 |
| C16 | 1.47 | 0.10 | -2.51 | -4.84 | -1.54 | 4.08 |
| C17 | 0.15 | -0.02 | -1.72 | 2.82 | 2.35 | -5.09 |
| H18 | -3.11 | -2.80 | -2.97 | -1.59 | -6.12 | -5.67 |
| H19 | -3.25 | -0.29 | 0.32 | -0.52 | 0.21 | 0.59 |
| H20 | -2.39 | 0.75 | -0.84 | -0.04 | -0.77 | 0.60 |
| H21 | -1.23 | -1.52 | 0.84 | -0.13 | -1.60 | 0.29 |
| H22 | -1.82 | -0.96 | 2.96 | -0.72 | -1.08 | 0.44 |
| H23 | -1.84 | 0.65 | 4.81 | 0.02 | -0.03 | 0.97 |
| H24 | -0.86 | 2.95 | 4.47 | -0.29 | -1.45 | -0.58 |
| H25 | -0.06 | 3.54 | 2.24 | 0.03 | 0.98 | 0.77 |
| H26 | -0.16 | 1.94 | 0.43 | 0.74 | 0.85 | -1.08 |
| H27 | 1.25 | -1.68 | 0.95 | 0.59 | 0.12 | 0.12 |
| H28 | 3.26 | -1.58 | -0.32 | 0.80 | -0.07 | -0.43 |
| H29 | 3.90 | 0.36 | -3.33 | 0.01 | 4.36 | -3.08 |
| H30 | 3.92 | -1.37 | -3.40 | -0.30 | 0.71 | -0.08 |
| H31 | 4.70 | -0.52 | -2.18 | -0.10 | 0.20 | 0.39 |
| H32 | 1.41 | 0.58 | -3.41 | 0.29 | 1.07 | -2.04 |
| H33 | -0.68 | 0.51 | -2.19 | 0.10 | -0.46 | 0.47 |